Bond lengths and angles of CN[C@H](C)O[C@@H]1C[C@H]1/C=N\c1nccs1, computed (isolated molecules, atoms numbered as in the SMILES, hydrogens last):

| bond | length (Å) |
| --- | --- |
| C1-N2 | 1.456 |
| N2-C3 | 1.422 |
| C3-C4 | 1.512 |
| C3-O5 | 1.454 |
| O5-C6 | 1.380 |
| C6-C7 | 1.477 |
| C7-C8 | 1.520 |
| C8-C9 | 1.462 |
| C9=N10 | 1.281 |
| N10-C11 | 1.389 |
| C11:N12 | 1.307 |
| N12:C13 | 1.374 |
| C13:C14 | 1.361 |
| C14:S15 | 1.713 |
| C8-C6 | 1.525 |
| S15:C11 | 1.732 |

| angle | value (degrees) |
| --- | --- |
| C1-N2-C3 | 114.0 |
| N2-C3-C4 | 110.9 |
| N2-C3-O5 | 109.7 |
| C4-C3-O5 | 109.3 |
| C3-O5-C6 | 113.3 |
| O5-C6-C7 | 117.0 |
| O5-C6-C8 | 116.8 |
| C7-C6-C8 | 60.8 |
| C6-C7-C8 | 61.2 |
| C7-C8-C9 | 118.8 |
| C7-C8-C6 | 58.0 |
| C9-C8-C6 | 118.0 |
| C8-C9-N10 | 129.2 |
| C9-N10-C11 | 120.2 |